One bond to hydrogen stretched or pressed, calculated positions (Å) and forces (kJ/mol/Å, ±0.9). Atoms in the order of the SMILES, hydrogens last

| molecule | bond | relaxed length (Å) | length (Å) | force on H, away from its neighbour (kJ/mol/Å) | energy above the relaxed shape (kJ/mol) |
| --- | --- | --- | --- | --- | --- |
| C#CCNC(=O)NOC | C9–H17 | 1.090 | 1.198 | -253.5 | 15.3 |
| COC(=O)CC(=N)OCCC(C)=O | C1–H15 | 1.083 | 0.996 | 372.7 | 14.9 |

**C#CCNC(=O)NOC**

C1: at (1.751, 2.829, 1.656); force (0.9, 3.0, -0.1)
C2: at (1.444, 1.666, 1.700); force (0.1, -2.8, 0.2)
C3: at (1.049, 0.261, 1.756); force (-1.7, 1.1, -0.5)
N4: at (0.258, -0.083, 0.590); force (-1.3, -3.1, 0.0)
C5: at (-0.073, -1.381, 0.396); force (2.7, -1.0, 3.3)
O6: at (0.345, -2.309, 1.060); force (-2.1, 3.1, -3.2)
N7: at (-0.888, -1.626, -0.723); force (-0.3, -0.6, 1.4)
O8: at (-1.631, -0.505, -1.151); force (9.6, 2.7, -12.3)
C9: at (-1.273, -0.217, -2.499); force (221.2, 45.0, -2.7)
H10: at (2.034, 3.852, 1.622); force (-0.5, -0.6, -0.1)
H11: at (1.928, -0.380, 1.777); force (1.2, -0.4, 0.0)
H12: at (0.496, 0.072, 2.678); force (0.0, -0.3, 0.4)
H13: at (-0.331, 0.614, 0.168); force (0.1, 2.0, -0.9)
H14: at (-1.522, -2.390, -0.532); force (-1.0, -0.9, -0.1)
H15: at (-1.863, 0.652, -2.778); force (8.0, 3.3, 0.3)
H16: at (-1.516, -1.058, -3.148); force (10.8, 0.9, 0.4)
H17: at (-0.103, 0.029, -2.580); force (-247.9, -51.3, 13.9)

**COC(=O)CC(=N)OCCC(C)=O**

C1: at (-4.252, -3.265, 0.269); force (48.9, 349.2, -44.8)
O2: at (-2.837, -3.110, 0.093); force (0.9, 4.8, -0.4)
C3: at (-2.436, -1.849, -0.109); force (-0.2, 2.4, -0.2)
O4: at (-3.195, -0.913, -0.148); force (1.0, -1.9, 0.2)
C5: at (-0.940, -1.814, -0.269); force (3.2, 0.4, 0.6)
C6: at (-0.311, -0.472, -0.543); force (-2.1, 1.7, 0.6)
N7: at (-0.849, 0.664, -0.677); force (1.2, -2.4, 0.4)
O8: at (1.023, -0.656, -0.641); force (-0.2, 0.0, -0.5)
C9: at (1.802, 0.506, -0.958); force (1.9, 0.4, -1.1)
C10: at (2.025, 1.365, 0.267); force (0.5, -1.0, 0.5)
C11: at (2.957, 2.520, -0.014); force (-3.4, -2.1, 2.2)
C12: at (3.152, 3.510, 1.104); force (1.5, 0.6, -2.3)
O13: at (3.513, 2.642, -1.084); force (1.8, 0.9, -1.8)
H14: at (-4.587, -2.701, 1.136); force (0.9, 5.1, -3.2)
H15: at (-4.398, -4.241, 0.404); force (-53.3, -365.5, 49.9)
H16: at (-4.782, -2.912, -0.611); force (0.3, 5.9, -1.0)
H17: at (-0.493, -2.234, 0.634); force (-0.8, 0.5, -1.6)
H18: at (-0.666, -2.500, -1.070); force (-0.2, -0.7, 0.1)
H19: at (-1.855, 0.573, -0.575); force (0.4, 0.4, 0.1)
H20: at (2.743, 0.120, -1.338); force (-1.3, 0.4, 0.8)
H21: at (1.305, 1.075, -1.740); force (-0.2, -0.5, 0.1)
H22: at (2.456, 0.768, 1.076); force (-0.6, 0.8, -0.7)
H23: at (1.074, 1.755, 0.632); force (0.5, 0.3, 0.1)
H24: at (3.447, 2.996, 2.018); force (-0.4, -0.5, 1.3)
H25: at (2.208, 4.017, 1.307); force (-0.6, 0.0, 0.4)
H26: at (3.906, 4.239, 0.824); force (0.1, 0.5, 0.4)